Computed reaction energies (gas phase, 298.15 K, machine-learned potential, ±3 kJ/mol)

reaction,reaction enthalpy (kJ/mol),Gibbs energy of reaction (kJ/mol)
C#Cc1ccsc1OC + [H][H] ⇌ C=Cc1ccsc1OC,-174,-138
C#Cc1ccsc1OC + O[N+](=O)[O-] ⇌ C#Cc1c([N+](=O)[O-])csc1OC + O,-107,-101
C#Cc1ccsc1OC + ClCl ⇌ C#Cc1cc(Cl)sc1OC + Cl,-103,-102